## Reaction enthalpies from bond strengths (computed, isolated molecules, 298.15 K, bond dissociation enthalpies in kJ/mol, ±2 kJ/mol)

Fc1ccc(C2COOO2)cc1 + N → NF + c1ccc(C2COOO2)cc1
Broken: F-C in Fc1ccc(C2COOO2)cc1 529.7, N-H in N 448.6
Formed: F-N in NF 291.8, C-H in c1ccc(C2COOO2)cc1 472.8
ΔH = 978.3 - 764.6 = 213.7 kJ/mol

COCCc1cccc([N+](=O)[O-])c1 + O → CO + O=[N+]([O-])c1cccc(CCO)c1
Broken: C-O in COCCc1cccc([N+](=O)[O-])c1 352.3, O-H in O 496.4
Formed: C-O in CO 384.1, O-H in O=[N+]([O-])c1cccc(CCO)c1 441.7
ΔH = 848.7 - 825.8 = 22.9 kJ/mol